Geometry, computed (gas phase, Å, at the energy minimum)

18
C5H7NO4S
H 0.3256 -3.8225 -0.0791
N -0.0952 0.3903 0.5861
O -1.6782 2.1055 2.0824
H -1.9481 3.0030 0.2756
O 2.1474 -1.8609 0.7683
H -0.4515 3.4507 1.0946
H 1.1517 0.6785 -2.4578
C 0.7036 0.7033 -1.4835
H -1.1691 1.3241 2.3218
O 0.0558 1.8392 -1.0966
C -0.3963 1.5656 0.1497
H -0.5753 -2.5100 0.7334
C 0.6194 -0.1754 -0.4634
O 1.8921 -1.9980 -1.7017
H -0.7137 -2.7320 -1.0454
S 1.3351 -1.7700 -0.4026
C -0.0661 -2.8125 -0.1775
C -1.1372 2.6211 0.8957
SMILES: CS(=O)(=O)c1coc(CO)n1